Computed geometry (isolated molecules, Å, at the energy minimum):

NCC(=O)c1cccs1, C6H7NOS:

16
NCC(=O)c1cccs1
H 2.791 -1.842 1.169
C -0.327 0.616 0.195
H 1.301 -1.153 -1.249
C 1.032 0.112 0.440
H -3.443 0.562 -1.019
H 3.401 -1.004 -0.058
H -3.068 2.795 0.306
C -1.357 0.033 -0.506
O 1.834 0.754 1.089
C -2.523 0.834 -0.525
H 0.654 -1.972 0.151
S -0.786 2.146 0.829
C -2.348 2.007 0.162
C 1.398 -1.238 -0.164
N 2.720 -1.719 0.167
H -1.279 -0.931 -0.987

Rotational constants (GHz): 3.458, 0.879, 0.707

NCCC(=O)CF, C4H8FNO:

15
NCCC(=O)CF
H 1.285 -2.408 0.819
N 0.755 1.981 -0.989
H -0.708 1.995 0.471
C 0.268 -2.046 0.962
H -0.444 -0.520 -1.258
H -0.050 -2.260 1.982
C -0.661 0.005 -0.324
H 0.969 1.555 -1.880
C 0.242 -0.546 0.745
O 0.946 0.142 1.451
F -0.569 -2.709 0.087
H -1.685 -0.285 -0.065
C -0.530 1.514 -0.490
H 1.488 1.722 -0.343
H -1.308 1.860 -1.169

Rotational constants (GHz): 4.979, 1.510, 1.280